Calculated conformers (gas phase, atoms numbered as in the SMILES, hydrogens last, from a machine-learned potential, ±0.1 kcal/mol)

C=C[C@@H](C[C@H](C=C)N(C)C)c1ccco1

conformer: shape | relative energy (kcal/mol)
1: C1-C2-C3-C4 -2°; C2-C3-C4-C5 -179°; C3-C4-C5-C6 -180°; C4-C5-C6-C7 125°; C4-C5-N8-C9 -164° | 0.00
2: C1-C2-C3-C4 113°; C2-C3-C4-C5 180°; C3-C4-C5-C6 -178°; C4-C5-C6-C7 -1°; C4-C5-N8-C9 -160° | 0.41
3: C1-C2-C3-C4 120°; C2-C3-C4-C5 -68°; C3-C4-C5-C6 -69°; C4-C5-C6-C7 124°; C4-C5-N8-C9 -168° | 0.49
4: C1-C2-C3-C4 -5°; C2-C3-C4-C5 -177°; C3-C4-C5-C6 -175°; C4-C5-C6-C7 -4°; C4-C5-N8-C9 -154° | 1.61
5: C1-C2-C3-C4 126°; C2-C3-C4-C5 -73°; C3-C4-C5-C6 76°; C4-C5-C6-C7 104°; C4-C5-N8-C9 -59° | 1.89

C=C[C@H](C[C@H](C=C)N(C)C)c1ccco1

1: C1-C2-C3-C4 -113°; C2-C3-C4-C5 67°; C3-C4-C5-C6 -179°; C4-C5-C6-C7 126°; C4-C5-N8-C9 -167° | 0.00
2: C1-C2-C3-C4 -114°; C2-C3-C4-C5 179°; C3-C4-C5-C6 -59°; C4-C5-C6-C7 112°; C4-C5-N8-C9 -56° | 0.45
3: C1-C2-C3-C4 118°; C2-C3-C4-C5 56°; C3-C4-C5-C6 175°; C4-C5-C6-C7 124°; C4-C5-N8-C9 -168° | 1.05
4: C1-C2-C3-C4 4°; C2-C3-C4-C5 175°; C3-C4-C5-C6 -70°; C4-C5-C6-C7 120°; C4-C5-N8-C9 -167° | 1.57
5: C1-C2-C3-C4 5°; C2-C3-C4-C5 170°; C3-C4-C5-C6 75°; C4-C5-C6-C7 103°; C4-C5-N8-C9 -179° | 1.60

C=C[C@@H](C[C@H](C=C)OC)NC(C)=O

1: C1-C2-C3-C4 113°; C2-C3-C4-C5 49°; C3-C4-C5-C6 176°; C4-C5-C6-C7 116°; C4-C5-O8-C9 -169°; hydrogen bond N10-H···O8 2.11 Å | 0.00
2: C1-C2-C3-C4 126°; C2-C3-C4-C5 175°; C3-C4-C5-C6 46°; C4-C5-C6-C7 115°; C4-C5-O8-C9 -168°; hydrogen bond N10-H···O8 2.09 Å | 0.80
3: C1-C2-C3-C4 116°; C2-C3-C4-C5 -169°; C3-C4-C5-C6 -172°; C4-C5-C6-C7 122°; C4-C5-O8-C9 -158° | 1.05
4: C1-C2-C3-C4 -123°; C2-C3-C4-C5 54°; C3-C4-C5-C6 -177°; C4-C5-C6-C7 119°; C4-C5-O8-C9 -165°; hydrogen bond N10-H···O8 2.07 Å | 1.51
5: C1-C2-C3-C4 120°; C2-C3-C4-C5 -67°; C3-C4-C5-C6 -61°; C4-C5-C6-C7 124°; C4-C5-O8-C9 -169° | 1.82

C=C[C@H](C[C@H](C=C)C(C)=O)P(C)C

1: C1-C2-C3-C4 -126°; C2-C3-C4-C5 57°; C3-C4-C5-C6 -177°; C4-C5-C6-C7 -8°; C4-C5-C8-C9 -153° | 0.00
2: C1-C2-C3-C4 21°; C2-C3-C4-C5 68°; C3-C4-C5-C6 -173°; C4-C5-C6-C7 124°; C4-C5-C8-C9 -153° | 0.18
3: C1-C2-C3-C4 15°; C2-C3-C4-C5 70°; C3-C4-C5-C6 -173°; C4-C5-C6-C7 124°; C4-C5-C8-C9 -155° | 0.40
4: C1-C2-C3-C4 -132°; C2-C3-C4-C5 55°; C3-C4-C5-C6 -176°; C4-C5-C6-C7 -8°; C4-C5-C8-C9 -155° | 0.62
5: C1-C2-C3-C4 -130°; C2-C3-C4-C5 -179°; C3-C4-C5-C6 -155°; C4-C5-C6-C7 -19°; C4-C5-C8-C9 -152° | 0.62